**Conformers of C#C/C=C\C(=O)Cc1ccncc1, computed (isolated molecules, atoms numbered as in the SMILES, hydrogens last, from a machine-learned potential, ±0.1 kcal/mol)**

conformer	shape	relative energy (kcal/mol)
1	C3-C4-C5-O6 161°; C4-C5-C7-C8 -79°; C5-C7-C8-C9 -61°	0.00
2	C3-C4-C5-O6 -170°; C4-C5-C7-C8 77°; C5-C7-C8-C9 42°	0.07
3	C3-C4-C5-O6 -177°; C4-C5-C7-C8 81°; C5-C7-C8-C9 -149°	0.12
4	C3-C4-C5-O6 -176°; C4-C5-C7-C8 79°; C5-C7-C8-C9 32°	0.13
5	C3-C4-C5-O6 180°; C4-C5-C7-C8 -180°; C5-C7-C8-C9 90°	0.15